Bond strengths (calculated, gas phase, 298.15 K, ±0.6 kcal/mol)

Cc1ccc(C(C)C)cc1COC1CCCC1

bond,radicals formed,bond dissociation enthalpy (kcal/mol)
C-O,[CH2]c1cc(C(C)C)ccc1C + [O]C1CCCC1,71.8
C-C,C[CH]c1ccc(C)c(COC2CCCC2)c1 + [CH3] (methyl radical),77.6
C-H,Cc1ccc(C(C)C)cc1[CH]OC1CCCC1 + [H] (hydrogen atom),82.0
C-O,Cc1ccc(C(C)C)cc1C[O] + [CH]1CCCC1,84.3
C-H,C[C](C)c1ccc(C)c(COC2CCCC2)c1 + [H] (hydrogen atom),86.6
C-H,[CH2]c1ccc(C(C)C)cc1COC1CCCC1 + [H] (hydrogen atom),89.8
C-H,Cc1ccc(C(C)C)cc1CO[C]1CCCC1 + [H] (hydrogen atom),93.8
C-H,Cc1ccc(C(C)C)cc1COC1C[CH]CC1 + [H] (hydrogen atom),96.4
C-H,Cc1ccc(C(C)C)cc1COC1[CH]CCC1 + [H] (hydrogen atom),96.9
C-C,Cc1[c]cc(C(C)C)cc1 + [CH2]OC1CCCC1,99.3
C-C,Cc1cc[c]cc1COC1CCCC1 + C[CH]C (isopropyl radical),100.9
C-H,[CH2]C(C)c1ccc(C)c(COC2CCCC2)c1 + [H] (hydrogen atom),101.6
C-C,[CH3] (methyl radical) + CC(C)c1cc[c]c(COC2CCCC2)c1,103.3
C-H,Cc1ccc(C(C)C)[c]c1COC1CCCC1 + [H] (hydrogen atom),111.7
C-H,Cc1c[c]c(C(C)C)cc1COC1CCCC1 + [H] (hydrogen atom),111.8
C-H,Cc1[c]cc(C(C)C)cc1COC1CCCC1 + [H] (hydrogen atom),112.3

O=C(O)CC(=O)CCc1ccccc1

bond,radicals formed,bond dissociation enthalpy (kcal/mol)
C-C,[CH2]C(=O)CC(=O)O + [CH2]c1ccccc1 (benzyl radical),73.2
C-C,[CH2]C(=O)O + O=[C]CCc1ccccc1,79.1
C-C,O=[C]O + [CH2]C(=O)CCc1ccccc1,86.1
C-C,O=[C]CC(=O)O + [CH2]Cc1ccccc1,86.9
C-H,O=C(O)CC(=O)C[CH]c1ccccc1 + [H] (hydrogen atom),89.1
C-H,O=C(O)[CH]C(=O)CCc1ccccc1 + [H] (hydrogen atom),91.4
C-H,O=C(O)CC(=O)[CH]Cc1ccccc1 + [H] (hydrogen atom),92.5
C-C,[CH2]CC(=O)CC(=O)O + [c]1ccccc1 (phenyl radical),104.3
C-O,O=[C]CC(=O)CCc1ccccc1 + [OH] (hydroxyl radical),109.6
O-H,[O]C(=O)CC(=O)CCc1ccccc1 + [H] (hydrogen atom),110.8
C-H,O=C(O)CC(=O)CCc1[c]cccc1 + [H] (hydrogen atom),112.6
C-H,O=C(O)CC(=O)CCc1c[c]ccc1 + [H] (hydrogen atom),112.6
C-H,O=C(O)CC(=O)CCc1cc[c]cc1 + [H] (hydrogen atom),112.8

COC(=O)CC=Cc1cccc(C(C)C)c1

bond,radicals formed,bond dissociation enthalpy (kcal/mol)
C-C,CO[C]=O + [CH2]C=Cc1cccc(C(C)C)c1,74.1
C-C,C[CH]c1cccc(C=CCC(=O)OC)c1 + [CH3] (methyl radical),76.7
C-H,COC(=O)[CH]C=Cc1cccc(C(C)C)c1 + [H] (hydrogen atom),78.4
C-O,[CH3] (methyl radical) + CC(C)c1cccc(C=CCC([O])=O)c1,87.7
C-H,COC(=O)CC=Cc1cccc([C](C)C)c1 + [H] (hydrogen atom),87.9
C-C,[CH2]C(=O)OC + [CH]=Cc1cccc(C(C)C)c1,96.9
C-H,[CH2]OC(=O)CC=Cc1cccc(C(C)C)c1 + [H] (hydrogen atom),99.5
C-O,C[O] (methoxy radical) + CC(C)c1cccc(C=CC[C]=O)c1,100.0
C-C,COC(=O)CC=Cc1c[c]ccc1 + C[CH]C (isopropyl radical),100.8
C-H,[CH2]C(C)c1cccc(C=CCC(=O)OC)c1 + [H] (hydrogen atom),101.6
C-H,COC(=O)CC=[C]c1cccc(C(C)C)c1 + [H] (hydrogen atom),104.8
C-H,COC(=O)C[C]=Cc1cccc(C(C)C)c1 + [H] (hydrogen atom),109.4
C-H,COC(=O)CC=Cc1[c]c(C(C)C)ccc1 + [H] (hydrogen atom),111.6
C-H,COC(=O)CC=Cc1cc[c]c(C(C)C)c1 + [H] (hydrogen atom),112.4
C-H,COC(=O)CC=Cc1c[c]cc(C(C)C)c1 + [H] (hydrogen atom),112.5
C-H,COC(=O)CC=Cc1[c]ccc(C(C)C)c1 + [H] (hydrogen atom),113.1
C-C,[CH]=CCC(=O)OC + CC(C)c1c[c]ccc1,116.7